Relaxed molecules, calculated positions (Å). Atoms in the order of the SMILES, hydrogens last

C=CC[C@@](O)(CCN)OC

atom x y z
C1 3.285 -0.901 1.138
C2 1.975 -0.748 1.327
C3 1.198 0.455 0.889
C4 -0.149 0.180 0.211
O5 -0.754 -0.881 0.902
C6 -1.028 1.429 0.263
C7 -2.248 1.357 -0.649
N8 -2.921 0.049 -0.553
O9 -0.030 -0.112 -1.173
C10 0.767 -1.240 -1.498
H11 3.869 -0.160 0.607
H12 3.808 -1.771 1.510
H13 1.417 -1.506 1.862
H14 0.966 1.045 1.779
H15 1.798 1.085 0.230
H16 -1.698 -0.837 0.672
H17 -1.338 1.553 1.300
H18 -0.430 2.298 -0.014
H19 -2.953 2.130 -0.345
H20 -1.948 1.573 -1.675
H21 -2.568 -0.555 -1.284
H22 -3.915 0.146 -0.702
H23 0.541 -1.488 -2.532
H24 1.829 -1.016 -1.408
H25 0.525 -2.088 -0.858

COCc1cc(C(=O)OC)n[nH]1

atom x y z
C1 -1.909 0.746 3.070
O2 -0.887 -0.176 3.400
C3 -0.761 -1.198 2.433
C4 -0.159 -0.690 1.163
C5 -0.406 -0.945 -0.165
C6 0.542 -0.161 -0.857
C7 0.678 -0.090 -2.323
O8 -0.028 -0.716 -3.078
O9 1.654 0.731 -2.717
C10 1.802 0.823 -4.138
N11 1.312 0.539 -0.026
N12 0.871 0.191 1.186
H13 -2.878 0.244 3.014
H14 -1.712 1.238 2.114
H15 -1.932 1.489 3.859
H16 -0.118 -1.954 2.883
H17 -1.728 -1.658 2.214
H18 -1.148 -1.595 -0.592
H19 2.024 -0.154 -4.559
H20 2.626 1.508 -4.298
H21 0.889 1.204 -4.589
H22 1.269 0.622 2.003

CC#C/C=N/OC(=O)Cc1ccc(Cl)cc1

C4=N5 E: C3 and O6 on opposite sides

atom x y z
C1 -2.868 2.162 -3.559
C2 -1.659 1.450 -3.166
C3 -0.658 0.867 -2.824
C4 0.511 0.136 -2.485
N5 1.087 0.360 -1.362
O6 2.214 -0.476 -1.264
C7 2.832 -0.432 -0.039
O8 3.811 -1.105 0.101
C9 2.206 0.410 1.046
C10 0.997 -0.284 1.631
C11 -0.267 0.296 1.562
C12 -1.373 -0.339 2.114
C13 -1.207 -1.571 2.731
Cl14 -2.580 -2.371 3.419
C15 0.043 -2.173 2.805
C16 1.139 -1.523 2.255
H17 -3.698 1.885 -2.912
H18 -3.136 1.923 -4.585
H19 -2.718 3.237 -3.481
H20 0.905 -0.605 -3.173
H21 1.925 1.385 0.659
H22 2.977 0.526 1.804
H23 -0.391 1.247 1.062
H24 -2.354 0.110 2.064
H25 0.150 -3.132 3.289
H26 2.115 -1.987 2.306